Computed reaction thermochemistry (gas phase, 298.15 K, from a machine-learned potential, ±0.8 kcal/mol):

| reaction | ΔH (kcal/mol) |
| --- | --- |
| CC(CCC1CC1)C(C)(C)C + hydrogen ([H][H]) = CCCCCC(C)C(C)(C)C | -35.6 |
| CC(CCC1CC1)C(C)(C)C + methane (C) = ethane (CC) + CC(C)C(C)CCC1CC1 | 3.7 |
| C=CCC(=O)C(=O)O + hydrogen ([H][H]) = CCCC(=O)C(=O)O | -31.6 |
| C=CCC(=O)C(=O)O + methylamine (CN) = C=CCC(=NC)C(=O)O + water (O) | -6.4 |
| C=NOC(=O)CC(C)C + hydrogen ([H][H]) = CNOC(=O)CC(C)C | -22.2 |
| C=NOC(=O)CC(C)C + chlorine (ClCl) = C=NOC(=O)CC(C)CCl + hydrogen chloride (Cl) | -29.3 |
| CS(=O)(=O)N1CCN(Cc2ccccc2)CC1 + chlorine (ClCl) = O=S(=O)(CCl)N1CCN(Cc2ccccc2)CC1 + hydrogen chloride (Cl) | -23.2 |
| CS(=O)(=O)N1CCN(Cc2ccccc2)CC1 + chlorine (ClCl) = CS(=O)(=O)N1CCN(Cc2ccccc2Cl)CC1 + hydrogen chloride (Cl) | -28.7 |
| CCCc1cccc(NC(C)=O)c1 + nitric acid (O[N+](=O)[O-]) = CCCc1cc(NC(C)=O)cc([N+](=O)[O-])c1 + water (O) | -31.1 |
| CCCc1cccc(NC(C)=O)c1 + chlorine (ClCl) = CC(=O)Nc1cccc(CC(C)Cl)c1 + hydrogen chloride (Cl) | -32.1 |
| O=[N+]([O-])c1cc(Cl)cc(Br)n1 + nitric acid (O[N+](=O)[O-]) = O=[N+]([O-])c1cc(Cl)c([N+](=O)[O-])c(Br)n1 + water (O) | -16.9 |
| O=[N+]([O-])c1cc(Cl)cc(Br)n1 + nitric acid (O[N+](=O)[O-]) = O=[N+]([O-])c1nc(Br)cc(Cl)c1[N+](=O)[O-] + water (O) | -14.0 |
| CC(C#N)CCN(C)C + water (O) = CC(CCN(C)C)C(N)=O | -18.8 |
| CC(C#N)CCN(C)C + chlorine (ClCl) = CC(C#N)C(Cl)CN(C)C + hydrogen chloride (Cl) | -29.2 |
| CC(C)(C)C1CCCC([N+](=O)[O-])O1 + methane (C) = isobutane (CC(C)C) + CC1CCCC([N+](=O)[O-])O1 | 3.7 |
| CC(C)(C)C1CCCC([N+](=O)[O-])O1 + 3 hydrogen ([H][H]) = CC(C)(C)C1CCCC(N)O1 + 2 water (O) | -108.5 |
| N#Cc1cc(Br)on1 + water (O) = NC(=O)c1cc(Br)on1 | -24.8 |
| N#Cc1cc(Br)on1 + chlorine (ClCl) = N#Cc1noc(Br)c1Cl + hydrogen chloride (Cl) | -22.8 |
| CCOc1cc(N)cc(C(C)(C)C)n1 + chlorine (ClCl) = CCOc1cc(N)c(Cl)c(C(C)(C)C)n1 + hydrogen chloride (Cl) | -25.3 |
| CCOc1cc(N)cc(C(C)(C)C)n1 + nitric acid (O[N+](=O)[O-]) = CCOc1nc(C(C)(C)C)cc(N)c1[N+](=O)[O-] + water (O) | -27.2 |
| N#CN1CSCCC1C=Nc1cc[nH]c1 + nitric acid (O[N+](=O)[O-]) = N#CN1CSCCC1C=Nc1c[nH]c([N+](=O)[O-])c1 + water (O) | -30.6 |
| N#CN1CSCCC1C=Nc1cc[nH]c1 + chlorine (ClCl) = N#CN1CSCCC1(Cl)C=Nc1cc[nH]c1 + hydrogen chloride (Cl) | -30.2 |
| CC(=O)OCOC(=O)CP(=O)(O)O + methane (C) = ethane (CC) + O=COCOC(=O)CP(=O)(O)O | 14.4 |
| CC(=O)OCOC(=O)CP(=O)(O)O + chlorine (ClCl) = CC(=O)OCOC(=O)C(Cl)P(=O)(O)O + hydrogen chloride (Cl) | -15.4 |